Computed conformers of CSCC#CCC(=O)O (isolated molecules, atoms numbered as in the SMILES, hydrogens last, ±0.1 kcal/mol):

| conformer | shape | ΔE (kcal/mol) |
| --- | --- | --- |
| 1 | C1-S2-C3-C4 -58°; C5-C6-C7-O8 3°; C6-C7-O9-H17 -180° | 0.00 |
| 2 | C1-S2-C3-C4 61°; C5-C6-C7-O8 4°; C6-C7-O9-H17 -179° | 0.83 |
| 3 | C1-S2-C3-C4 58°; C5-C6-C7-O8 -135°; C6-C7-O9-H17 178° | 0.98 |
| 4 | C1-S2-C3-C4 -62°; C5-C6-C7-O8 -1°; C6-C7-O9-H17 180° | 1.16 |